**Calculated tautomers (gas phase, 298.15 K, from a machine-learned potential, ±0.02 eV)**

tautomer A	tautomer B	ΔH (A to B) (eV)	ΔG (A to B) (eV)	B at equilibrium (%)
CC(C=CO)CCN	CC(CC=O)CCN	-0.108	-0.149	>99
CC(=O)c1cccc(C(O)=CCl)c1	CC(=O)c1cccc(C(=O)CCl)c1	-0.260	-0.267	>99
C=C(O)c1cccc(C(=O)CCl)c1	CC(=O)c1cccc(C(=O)CCl)c1	-0.516	-0.531	>99
C=C(O)c1cccc(C(O)=CCl)c1	CC(=O)c1cccc(C(=O)CCl)c1	-0.798	-0.818	>99
CCC1=CCC(=N)S1	CCc1ccc(N)s1	-0.286	-0.297	>99